## Conformers, calculated (isolated molecules, atoms numbered as in the SMILES, hydrogens last, from a machine-learned potential, ±0.004 eV)

### CS(=O)(=O)c1cncc(C(F)(F)F)c1

| conformer | shape | relative energy (eV) |
| --- | --- | --- |
| 1 | C1-S2-C5-C6 -87°; C8-C9-C10-F11 31° | 0.000 |
| 2 | C1-S2-C5-C6 -84°; C8-C9-C10-F11 -32° | 0.001 |

### COC(=O)CC(=O)C(=O)CB(O)O

| conformer | shape | relative energy (eV) |
| --- | --- | --- |
| 1 | C1-O2-C3-O4 0°; O2-C3-C5-C6 170°; C3-C5-C6-O7 122°; C5-C6-C8-O9 -29°; C6-C8-C10-B11 78°; hydrogen bond O13-H···O7 1.89 Å | 0.000 |
| 2 | C1-O2-C3-O4 -3°; O2-C3-C5-C6 -85°; C3-C5-C6-O7 -1°; C5-C6-C8-O9 13°; C6-C8-C10-B11 -75°; hydrogen bond O13-H···O7 1.94 Å | 0.075 |
| 3 | C1-O2-C3-O4 0°; O2-C3-C5-C6 172°; C3-C5-C6-O7 121°; C5-C6-C8-O9 -29°; C6-C8-C10-B11 80°; hydrogen bond O13-H···O7 1.92 Å | 0.106 |

### NS(=O)(=O)c1ccnc(Br)c1

| conformer | shape | relative energy (eV) |
| --- | --- | --- |
| 1 | H12-N1-S2-O3 2°; N1-S2-C5-C6 -94° | 0.000 |
| 2 | H12-N1-S2-O3 178°; N1-S2-C5-C6 -89° | 0.008 |

### CCO[C@H]1CCC[C@H](/N=C\c2cc(C(N)=O)c3ccccc3c2)C1

| conformer | shape | relative energy (eV) |
| --- | --- | --- |
| 1 | C1-C2-O3-C4 166°; C2-O3-C4-C5 64°; C7-C8-N9-C10 137°; N9-C10-C11-C12 -148°; C12-C13-C14-N15 -41°; O3 on C4 axial; N9 on C8 equatorial | 0.000 |
| 2 | C1-C2-O3-C4 -66°; C2-O3-C4-C5 179°; C7-C8-N9-C10 155°; N9-C10-C11-C12 -63°; C12-C13-C14-N15 -43°; O3 on C4 axial; N9 on C8 equatorial | 0.087 |
| 3 | C1-C2-O3-C4 -70°; C2-O3-C4-C5 106°; C7-C8-N9-C10 137°; N9-C10-C11-C12 -148°; C12-C13-C14-N15 -138°; O3 on C4 axial; N9 on C8 equatorial | 0.149 |
| 4 | C1-C2-O3-C4 84°; C2-O3-C4-C5 86°; C7-C8-N9-C10 108°; N9-C10-C11-C12 140°; C12-C13-C14-N15 40°; O3 on C4 equatorial; N9 on C8 axial | 0.156 |
| 5 | C1-C2-O3-C4 111°; C2-O3-C4-C5 169°; C7-C8-N9-C10 161°; N9-C10-C11-C12 -62°; C12-C13-C14-N15 -41°; O3 on C4 equatorial; N9 on C8 axial | 0.229 |